## Electron affinities of radicals, computed (gas phase, 298.15 K, ±0.03 eV)

| radical | anion | electron affinity (eV) |
| --- | --- | --- |
| COC(=O)CNS(=O)(=O)[CH]C(C)(C)C | COC(=O)CNS(=O)(=O)[CH-]C(C)(C)C | 2.097 |
| COC(=O)[CH]NS(=O)(=O)CC(C)(C)C | COC(=O)[CH-]NS(=O)(=O)CC(C)(C)C | 2.134 |
| COC(=O)C[N]S(=O)(=O)CC(C)(C)C | COC(=O)C[N-]S(=O)(=O)CC(C)(C)C | 3.269 |